Calculated effects of one substituent (gas phase, 298.15 K, from a machine-learned potential, ±3 kJ/mol)

Addition of hydrogen cyanide to the carbonyl group with C#N

substituent: molecule; product; reaction enthalpy (kJ/mol)
cyclopropyl: NCC(C=O)CC1CC1; N#CC(O)C(CN)CC1CC1; -73.7
H: CC(C=O)CN; CC(CN)C(O)C#N; -72.4
mercapto: NCC(C=O)CS; N#CC(O)C(CN)CS; -69.0
2-thienyl: NCC(C=O)Cc1cccs1; N#CC(O)C(CN)Cc1cccs1; -69.0
trifluoromethoxy: NCC(C=O)COC(F)(F)F; N#CC(O)C(CN)COC(F)(F)F; -68.2
carboxymethyl: NCC(C=O)CCC(=O)O; N#CC(O)C(CN)CCC(=O)O; -66.8
silyl: NCC(C=O)C[SiH3]; N#CC(O)C(CN)C[SiH3]; -66.3
tert-butyl: CC(C)(C)CC(C=O)CN; CC(C)(C)CC(CN)C(O)C#N; -53.5

Bond dissociation enthalpy

substituent: molecule; product; bond dissociation enthalpy (kJ/mol)
ethynyl: C#CCCc1cccc(-c2ccccc2)c1; C#C[CH]Cc1cccc(-c2ccccc2)c1 + [H]; 373.9
formyl: O=CCCc1cccc(-c2ccccc2)c1; O=C[CH]Cc1cccc(-c2ccccc2)c1 + [H]; 379.2
dimethylamino: CN(C)CCc1cccc(-c2ccccc2)c1; CN(C)[CH]Cc1cccc(-c2ccccc2)c1 + [H]; 384.6
amino: NCCc1cccc(-c2ccccc2)c1; N[CH]Cc1cccc(-c2ccccc2)c1 + [H]; 384.7
acetyl: CC(=O)CCc1cccc(-c2ccccc2)c1; CC(=O)[CH]Cc1cccc(-c2ccccc2)c1 + [H]; 385.5
acetamido: CC(=O)NCCc1cccc(-c2ccccc2)c1; CC(=O)N[CH]Cc1cccc(-c2ccccc2)c1 + [H]; 392.2
cyano: N#CCCc1cccc(-c2ccccc2)c1; N#C[CH]Cc1cccc(-c2ccccc2)c1 + [H]; 392.6
carboxy: O=C(O)CCc1cccc(-c2ccccc2)c1; O=C(O)[CH]Cc1cccc(-c2ccccc2)c1 + [H]; 394.9
methoxy: COCCc1cccc(-c2ccccc2)c1; CO[CH]Cc1cccc(-c2ccccc2)c1 + [H]; 398.3
hydroxy: OCCc1cccc(-c2ccccc2)c1; O[CH]Cc1cccc(-c2ccccc2)c1 + [H]; 398.8
nitro: O=[N+]([O-])CCc1cccc(-c2ccccc2)c1; O=[N+]([O-])[CH]Cc1cccc(-c2ccccc2)c1 + [H]; 406.3
cyclopropyl: c1ccc(-c2cccc(CCC3CC3)c2)cc1; [CH](Cc1cccc(-c2ccccc2)c1)C1CC1 + [H]; 407.8
acetoxy: CC(=O)OCCc1cccc(-c2ccccc2)c1; CC(=O)O[CH]Cc1cccc(-c2ccccc2)c1 + [H]; 411.4
methyl: CCCc1cccc(-c2ccccc2)c1; C[CH]Cc1cccc(-c2ccccc2)c1 + [H]; 414.4
ethyl: CCCCc1cccc(-c2ccccc2)c1; CC[CH]Cc1cccc(-c2ccccc2)c1 + [H]; 415.2
isopropyl: CC(C)CCc1cccc(-c2ccccc2)c1; CC(C)[CH]Cc1cccc(-c2ccccc2)c1 + [H]; 415.4
tert-butyl: CC(C)(C)CCc1cccc(-c2ccccc2)c1; CC(C)(C)[CH]Cc1cccc(-c2ccccc2)c1 + [H]; 416.2
hydroxymethyl: OCCCc1cccc(-c2ccccc2)c1; OC[CH]Cc1cccc(-c2ccccc2)c1 + [H]; 418.0
fluoro: FCCc1cccc(-c2ccccc2)c1; F[CH]Cc1cccc(-c2ccccc2)c1 + [H]; 418.1
H: CCc1cccc(-c2ccccc2)c1; [CH2]Cc1cccc(-c2ccccc2)c1 + [H]; 425.8

trimethylsilyl: CC(=O)CC(O)(C#N)[Si](C)(C)C; CC(=O)CC([O])(C#N)[Si](C)(C)C + [H]; 414.5
H: CC(=O)CC(O)C#N; CC(=O)CC([O])C#N + [H]; 458.8
vinyl: C=CC(O)(C#N)CC(C)=O; C=CC([O])(C#N)CC(C)=O + [H]; 466.3
carbamoyl: CC(=O)CC(O)(C#N)C(N)=O; CC(=O)CC([O])(C#N)C(N)=O + [H]; 468.9
chloromethyl: CC(=O)CC(O)(C#N)CCl; CC(=O)CC([O])(C#N)CCl + [H]; 470.6
trifluoromethoxy: CC(=O)CC(O)(C#N)OC(F)(F)F; CC(=O)CC([O])(C#N)OC(F)(F)F + [H]; 476.7